**Geometry and vibrations, calculated (isolated molecules, Å, at the energy minimum)**

**COCCN(C)C(=O)CCC(=O)O, C8H15NO4**

Harmonic vibrations (cm^-1): 24, 47, 56, 79, 92, 100, 126, 151, 205, 213, 236, 240, 264, 328, 342, 434, 447, 500, 538, 600, 610, 614, 742, 769, 844, 854, 880, 924, 957, 1004, 1024, 1058, 1075, 1107, 1148, 1159, 1173, 1186, 1194, 1224, 1240, 1260, 1283, 1310, 1338, 1372, 1378, 1400, 1426, 1455, 1463, 1467, 1471, 1480, 1482, 1495, 1501, 1506, 1512, 1527, 1543, 1677, 1828, 2991, 3001, 3038, 3043, 3052, 3059, 3069, 3080, 3089, 3127, 3140, 3141, 3144, 3156, 3438
Zero-point energy: 149.5 kcal/mol
Entropy at 298.15 K (vibrations below 60 cm^-1 counted as 60): 509.3 J/(mol K)
Rotational constants (GHz): 1.878, 0.329, 0.318

28
COCCN(C)C(=O)CCC(=O)O
O 0.189 -3.545 -1.900
H -1.554 2.306 3.818
C 0.933 -0.005 1.700
H 0.613 2.173 -0.443
C -0.670 -1.445 -2.744
H 2.101 1.886 0.448
C 1.417 1.457 -0.277
H -0.158 0.555 -2.153
N 0.916 0.200 0.258
C -0.021 -2.797 -2.986
H -0.073 -3.031 -1.107
C -0.321 0.507 2.370
H 1.802 0.515 2.099
O 0.290 -3.178 -4.084
H -0.905 -1.040 -3.724
O -0.402 1.898 2.145
H 1.959 1.292 -1.204
H -1.599 -1.586 -2.190
H -2.464 1.999 2.324
H -0.276 0.295 3.444
H 1.032 -1.071 1.892
C 0.282 -0.712 -0.501
C 0.221 -0.455 -1.994
O -0.233 -1.718 0.002
H -1.556 3.515 2.516
H -1.198 -0.001 1.956
C -1.558 2.452 2.734
H 1.235 -0.467 -2.401

**COCCN(C)C(=O)C[N+](=O)[O-], C6H12N2O4**

Harmonic vibrations (cm^-1): 27, 43, 53, 88, 98, 120, 150, 186, 198, 231, 260, 324, 360, 407, 423, 454, 534, 589, 621, 651, 748, 803, 856, 940, 950, 993, 1025, 1059, 1105, 1152, 1162, 1178, 1194, 1215, 1242, 1264, 1280, 1323, 1352, 1396, 1402, 1426, 1455, 1465, 1474, 1483, 1490, 1501, 1509, 1511, 1526, 1542, 1614, 1728, 2992, 3002, 3044, 3054, 3062, 3078, 3114, 3129, 3138, 3142, 3149, 3183
Zero-point energy: 123.3 kcal/mol
Entropy at 298.15 K (vibrations below 60 cm^-1 counted as 60): 481.9 J/(mol K)
Rotational constants (GHz): 1.296, 0.667, 0.559

24
COCCN(C)C(=O)C[N+](=O)[O-]
O 3.187 -0.199 -1.978
H 1.070 -0.141 -3.123
H -0.455 -2.458 -0.692
H -2.147 -1.263 0.193
C -0.233 0.711 -1.565
H 0.772 -0.482 3.569
H -2.519 0.326 -0.508
C 0.204 -1.597 -0.773
O -0.474 -0.429 1.979
O 2.207 0.875 -0.366
H 0.833 -1.554 0.115
H 0.822 -1.737 -1.656
H 0.648 1.110 2.788
N 2.248 0.412 -1.494
H -0.679 0.514 3.814
C -1.380 0.408 1.295
O -0.883 1.745 -1.573
H -2.279 0.577 1.901
N -0.615 -0.402 -0.899
H 1.205 1.611 -2.830
C -1.758 -0.265 -0.005
H -0.921 1.379 1.083
C 1.055 0.639 -2.370
C 0.093 0.220 3.096

**COCN(C)C(=O)CC(N)=O, C6H12N2O3**

Harmonic vibrations (cm^-1): 34, 53, 65, 86, 117, 126, 182, 217, 254, 306, 344, 385, 387, 438, 458, 521, 533, 586, 633, 697, 733, 834, 914, 947, 964, 996, 1063, 1100, 1142, 1150, 1155, 1184, 1205, 1239, 1287, 1305, 1332, 1373, 1422, 1445, 1469, 1483, 1486, 1498, 1504, 1518, 1521, 1531, 1623, 1700, 1766, 3009, 3052, 3075, 3079, 3088, 3127, 3132, 3154, 3168, 3185, 3563, 3719
Zero-point energy: 121.0 kcal/mol
Entropy at 298.15 K (vibrations below 60 cm^-1 counted as 60): 463.0 J/(mol K)
Rotational constants (GHz): 1.464, 0.910, 0.681

23
COCN(C)C(=O)CC(N)=O
O 0.371 2.573 1.449
O 0.124 -1.654 1.466
O -0.563 0.401 -2.208
C 1.309 0.379 1.207
H -1.262 1.502 3.027
H 1.943 0.892 0.496
H 0.136 -3.085 -0.497
C -0.174 -2.250 -1.115
N -0.556 0.893 2.658
H 1.218 -0.428 -2.519
C 0.328 1.400 1.771
C -1.339 1.136 -1.276
H 1.927 0.014 2.027
C 0.596 -0.847 0.671
H 1.208 0.829 -1.258
H -0.619 -0.105 2.782
N 0.510 -1.043 -0.672
H -0.799 2.016 -0.921
H -1.256 -2.143 -1.041
H 0.090 -2.429 -2.154
C 0.665 -0.015 -1.679
H -2.241 1.443 -1.796
H -1.617 0.519 -0.417